Computed enthalpies of homolysis (gas phase, 298.15 K, some bonds left out, from a machine-learned potential, ±0.02 eV):

**CS(=O)(=O)C=CC=N**

| bond | radicals formed | enthalpy of homolysis (eV) |
| --- | --- | --- |
| C-H | CS(=O)(=O)[C]=CC=N + hydrogen atom, [H] | 4.831 |
| C-H | CS(=O)(=O)C=[C]C=N + hydrogen atom, [H] | 4.599 |
| C-H | [CH2]S(=O)(=O)C=CC=N + hydrogen atom, [H] | 4.515 |
| C-C | [CH]=CS(C)(=O)=O + [CH]=N | 4.418 |
| N-H | CS(=O)(=O)C=CC=[N] + hydrogen atom, [H] | 3.983 |
| C-H | CS(=O)(=O)C=C[C]=N + hydrogen atom, [H] | 3.951 |
| C-S | C[S](=O)=O + [CH]=CC=N | 3.455 |
| C-S | methyl radical, [CH3] + N=CC=C[S](=O)=O | 3.129 |

**NCCNC[N+](=O)[O-]**

| bond | radicals formed | enthalpy of homolysis (eV) |
| --- | --- | --- |
| N-H | NCC[N]C[N+](=O)[O-] + hydrogen atom, [H] | 4.373 |
| N-H | [NH]CCNC[N+](=O)[O-] + hydrogen atom, [H] | 4.321 |
| C-H | NC[CH]NC[N+](=O)[O-] + hydrogen atom, [H] | 4.112 |
| C-H | N[CH]CNC[N+](=O)[O-] + hydrogen atom, [H] | 3.944 |
| C-N | [NH]CCN + [CH2][N+](=O)[O-] | 3.787 |
| C-N | [CH2]CN + [NH]C[N+](=O)[O-] | 3.783 |
| C-N | amino radical, [NH2] + [CH2]CNC[N+](=O)[O-] | 3.753 |
| C-H | NCCN[CH][N+](=O)[O-] + hydrogen atom, [H] | 3.605 |
| C-C | [CH2]N + [CH2]NC[N+](=O)[O-] | 3.388 |
| C-N | [CH2]NCCN + O=[N+][O-] | 2.495 |

**OOCc1ccco1**

| bond | radicals formed | enthalpy of homolysis (eV) |
| --- | --- | --- |
| C-H | OOCc1[c]cco1 + hydrogen atom, [H] | 5.212 |
| C-H | OOCc1c[c]co1 + hydrogen atom, [H] | 5.205 |
| C-H | OOCc1cc[c]o1 + hydrogen atom, [H] | 5.194 |
| O-H | [O]OCc1ccco1 + hydrogen atom, [H] | 3.752 |
| C-O | [O]O + [CH2]c1ccco1 | 2.334 |
| O-O | hydroxyl radical, [OH] + [O]Cc1ccco1 | 1.967 |

**OC(F)(F)c1nnsn1**

| bond | radicals formed | enthalpy of homolysis (eV) |
| --- | --- | --- |
| O-H | [O]C(F)(F)c1nnsn1 + hydrogen atom, [H] | 5.017 |
| C-F | O[C](F)c1nnsn1 + fluorine atom, [F] | 4.805 |
| C-C | O[C](F)F + [c]1nnsn1 | 4.620 |
| C-O | hydroxyl radical, [OH] + F[C](F)c1nnsn1 | 4.492 |

**OB(O)Cc1cnon1**

| bond | radicals formed | enthalpy of homolysis (eV) |
| --- | --- | --- |
| B-O | hydroxyl radical, [OH] + O[B]Cc1cnon1 | 6.464 |
| C-H | OB(O)Cc1[c]non1 + hydrogen atom, [H] | 5.184 |
| O-H | [O]B(O)Cc1cnon1 + hydrogen atom, [H] | 4.979 |
| C-C | [CH2]B(O)O + [c]1cnon1 | 4.697 |
| C-B | O[B]O + [CH2]c1cnon1 | 4.142 |
| C-H | OB(O)[CH]c1cnon1 + hydrogen atom, [H] | 3.791 |

**CCCCCC[N+](=O)[O-]**

| bond | radicals formed | enthalpy of homolysis (eV) |
| --- | --- | --- |
| C-H | [CH2]CCCCC[N+](=O)[O-] + hydrogen atom, [H] | 4.402 |
| C-H | CCCC[CH]C[N+](=O)[O-] + hydrogen atom, [H] | 4.313 |
| C-H | CCC[CH]CC[N+](=O)[O-] + hydrogen atom, [H] | 4.308 |
| C-H | C[CH]CCCC[N+](=O)[O-] + hydrogen atom, [H] | 4.286 |
| C-H | CC[CH]CCC[N+](=O)[O-] + hydrogen atom, [H] | 4.282 |
| C-H | CCCCC[CH][N+](=O)[O-] + hydrogen atom, [H] | 4.181 |
| C-C | [CH2]CCCC + [CH2][N+](=O)[O-] | 3.949 |
| C-C | [CH2]CCC + [CH2]C[N+](=O)[O-] | 3.942 |
| C-C | methyl radical, [CH3] + [CH2]CCCC[N+](=O)[O-] | 3.903 |
| C-C | [CH2]CC + [CH2]CC[N+](=O)[O-] | 3.887 |
| C-C | ethyl radical, [CH2]C + [CH2]CCC[N+](=O)[O-] | 3.847 |
| C-N | [CH2]CCCCC + O=[N+][O-] | 2.714 |

**C#CCCCC(N)=O**

| bond | radicals formed | enthalpy of homolysis (eV) |
| --- | --- | --- |
| C-H | [C]#CCCCC(N)=O + hydrogen atom, [H] | 5.759 |
| C-C | [C]#C + [CH2]CCC(N)=O | 5.480 |
| N-H | C#CCCCC([NH])=O + hydrogen atom, [H] | 4.868 |
| C-H | C#CC[CH]CC(N)=O + hydrogen atom, [H] | 4.355 |
| C-N | C#CCCC[C]=O + amino radical, [NH2] | 4.298 |
| C-H | C#CCC[CH]C(N)=O + hydrogen atom, [H] | 4.125 |
| C-H | C#C[CH]CCC(N)=O + hydrogen atom, [H] | 3.898 |
| C-C | C#CCC[CH2] + N[C]=O | 3.835 |
| C-C | C#CC[CH2] + [CH2]C(N)=O | 3.827 |
| C-C | C#C[CH2] + [CH2]CC(N)=O | 3.461 |

**FC(F)(F)C1=NNCC1**

| bond | radicals formed | enthalpy of homolysis (eV) |
| --- | --- | --- |
| C-F | fluorine atom, [F] + F[C](F)C1=NNCC1 | 5.480 |
| C-C | F[C](F)F + [C]1=NNCC1 | 4.732 |
| C-H | FC(F)(F)C1=NN[CH]C1 + hydrogen atom, [H] | 3.888 |
| N-H | FC(F)(F)C1=N[N]CC1 + hydrogen atom, [H] | 3.865 |
| C-H | FC(F)(F)C1=NNC[CH]1 + hydrogen atom, [H] | 3.557 |